Geometry (computed, isolated molecules, Å, at the energy minimum):

50
C18H29BO2
H -0.151 2.181 -2.675
H -0.156 4.022 2.746
C -4.269 1.313 -0.074
O 1.363 3.371 1.078
C 0.694 -2.557 -1.814
H 1.484 1.828 -2.109
H -1.554 0.423 1.764
H 3.413 -2.677 0.275
C -2.471 -0.027 -0.954
C -0.370 -1.276 2.334
H 1.923 2.924 0.444
H 2.144 -0.260 -2.250
H 1.988 -3.718 0.334
H 1.843 0.814 -0.123
C 1.737 -1.922 -0.887
H -2.132 -0.952 -1.404
C -0.611 0.226 2.273
C 2.676 -1.046 -1.717
C -3.365 2.343 0.161
H -1.344 3.006 0.022
H 2.989 -3.680 -1.116
C 1.138 -1.136 0.321
H 3.437 -0.580 -1.088
C -2.021 2.182 -0.157
C 2.580 -3.067 -0.311
H -5.314 1.437 0.173
C 0.873 0.386 0.157
H 1.206 -3.131 -2.589
O -0.304 3.076 2.674
H 3.190 -1.658 -2.460
C 0.455 1.997 -1.788
H -1.237 -1.779 2.764
H -0.941 -1.735 0.316
C -0.063 -1.843 0.954
H 0.479 -1.481 2.996
H 1.443 0.696 2.157
H -3.704 3.274 0.591
H -0.051 -0.050 -1.723
H -0.716 0.632 3.280
H 0.044 -3.243 -1.272
H -4.513 -0.673 -0.854
H 0.136 -2.914 1.035
C -0.080 0.781 -1.022
H 1.935 -1.167 1.077
B 0.516 2.517 1.740
H 0.435 2.904 -1.187
C -3.818 0.128 -0.645
C 0.543 0.949 1.567
H 0.065 -1.826 -2.319
C -1.545 0.984 -0.693

Structure: C[C@H](c1ccccc1)[C@H]1[C@@H](B(O)O)CCC[C@H]1C(C)(C)C

26
C7H15ClF2Si
Si 0.433 -0.195 -1.544
H 1.595 -2.272 -2.224
F 0.055 1.651 3.675
F -1.231 0.277 4.787
H 0.199 -0.845 2.975
C -0.998 0.792 3.551
Cl -1.504 -1.923 -0.045
H -1.169 1.698 -1.602
C -0.377 0.237 1.191
C -0.966 0.828 -2.227
C -0.065 -0.845 0.168
H 2.336 1.188 -2.289
H 1.764 1.742 -0.719
C -0.666 -0.305 2.584
H 0.484 0.907 1.240
H 2.763 0.292 -0.835
C 1.963 0.854 -1.319
H -0.719 1.191 -3.226
H 1.140 -1.309 -3.627
H 0.716 -1.502 0.555
H -1.869 1.383 3.267
C 0.806 -1.649 -2.646
H -1.881 0.240 -2.299
H -1.509 -0.995 2.556
H -0.077 -2.272 -2.785
H -1.224 0.829 0.838

Structure: C[Si](C)(C)[C@H](Cl)CCC(F)F

25
C11H12O2
C 1.531 -4.139 -0.321
H 1.002 -3.232 -3.437
C -1.739 4.118 -0.543
H -0.746 1.620 -0.327
C -0.036 0.083 1.855
C 1.138 -3.431 -2.391
H -1.595 3.502 -1.435
C -0.885 2.091 0.640
H 0.944 -2.404 1.806
C 1.603 -4.502 -1.700
H -0.065 5.101 -0.576
H 0.185 -0.353 2.823
H 1.812 -4.732 0.531
H -0.681 1.850 2.773
C 0.732 -1.997 0.824
H 0.029 -0.367 -0.283
C -1.384 3.336 0.678
C 0.232 -0.750 0.708
H 1.951 -5.428 -2.120
C -0.531 1.342 1.828
H -2.782 4.429 -0.513
O 0.781 -2.429 -1.545
O -0.996 5.330 -0.633
C 1.025 -2.872 -0.277
H -1.525 3.834 1.632

Structure: OC/C=C/C=C\C=C\c1ccco1

24
C10H10N2O2
H -0.089 -2.661 2.730
C 2.558 -2.651 2.444
C -0.030 3.140 -0.696
H -0.976 -0.400 -2.146
C -0.261 -0.928 -0.191
C 1.105 -0.855 -0.470
H 3.091 -1.361 0.174
N -2.622 1.674 -1.555
C 0.239 -2.152 1.836
C -0.680 -1.583 0.966
H -0.002 3.086 0.395
H -1.596 1.413 0.220
H 0.924 3.501 -1.063
H -1.737 -1.651 1.189
H 1.437 -0.343 -1.362
O -0.213 1.844 -1.248
H -2.247 -0.722 -0.965
H -0.818 3.822 -1.011
C -1.263 -0.276 -1.100
C 2.034 -1.419 0.390
O -2.416 2.490 -2.413
C -1.370 1.220 -0.838
C 1.601 -2.068 1.548
N 3.330 -3.121 3.168

Structure: CO[C@H](Cc1ccc(C#N)cc1)N=O

35
C12H15BrN4O3
N 2.730 -3.671 -3.112
H -1.111 -0.836 -0.605
H 0.937 -2.810 -3.543
H 3.578 -1.262 0.694
C 3.770 -2.873 -1.243
H -1.153 3.140 -0.559
O 2.316 0.464 1.580
H 0.503 1.948 1.143
C 1.953 -0.084 0.564
H -0.479 0.020 2.241
H -1.657 2.398 1.788
C -2.080 1.906 0.909
O -3.851 2.790 -0.478
H 1.008 2.350 -0.473
H 0.065 -1.745 0.293
Br 5.264 -2.957 -0.095
H -4.916 3.256 1.465
C 0.319 1.721 0.093
C -1.150 -0.434 1.507
C 0.688 0.264 -0.181
H -2.996 0.445 2.180
H -2.978 -0.001 0.482
H -1.478 1.529 -1.131
C -2.378 0.446 1.281
C -0.397 -0.760 0.216
H 0.878 0.128 -1.243
C 2.709 -1.956 -0.988
N 3.772 -3.689 -2.257
O -4.074 2.877 1.747
C -1.121 2.091 -0.265
N 2.769 -1.136 0.101
H -1.498 -1.370 1.947
C -3.401 2.571 0.616
C 1.766 -2.811 -2.849
N 1.691 -1.947 -1.826

Structure: O=C(O)[C@H]1CCC[C@H](C(=O)Nc2ncnnc2Br)CC1

15
C5H4BrNO3S
Br 1.941 -3.779 0.344
C 0.038 -0.591 -0.826
H -1.149 3.040 1.413
H 2.143 -0.784 1.656
H -1.674 1.970 0.094
O 0.382 -1.899 -0.872
C 0.673 0.074 0.188
N -0.846 -0.165 -1.860
O -1.139 1.027 -1.867
C 1.273 -2.073 0.127
S 0.655 1.746 0.688
H -1.462 1.328 1.754
C -1.098 2.031 1.011
C 1.495 -0.923 0.810
O -1.232 -1.001 -2.660

Structure: CSc1cc(Br)oc1[N+](=O)[O-]